## Conformers, computed (isolated molecules, atoms numbered as in the SMILES, hydrogens last, from a machine-learned potential, ±0.1 kcal/mol)

### CC(C)Nc1ncon1

conformer	shape	relative energy (kcal/mol)
1	C1-C2-N4-C5 70°; C2-N4-C5-N6 -166°	0.00
2	C1-C2-N4-C5 -169°; C2-N4-C5-N6 30°	1.00
3	C1-C2-N4-C5 58°; C2-N4-C5-N6 -165°	1.56
4	C1-C2-N4-C5 50°; C2-N4-C5-N6 31°	2.98

### CC(C)Nc1nn[nH]n1

conformer	shape	relative energy (kcal/mol)
1	C1-C2-N4-C5 67°; C2-N4-C5-N6 -160°	0.00
2	C1-C2-N4-C5 169°; C2-N4-C5-N6 -25°	0.28
3	C1-C2-N4-C5 -71°; C2-N4-C5-N6 -160°	1.71
4	C1-C2-N4-C5 53°; C2-N4-C5-N6 24°	2.05

### CC(C)Nc1nncc2sccc12

conformer	shape	relative energy (kcal/mol)
1	C1-C2-N4-C5 71°; C2-N4-C5-N6 12°	0.00
2	C1-C2-N4-C5 166°; C2-N4-C5-N6 123°	2.28
3	C1-C2-N4-C5 58°; C2-N4-C5-N6 11°	2.34
4	C1-C2-N4-C5 -72°; C2-N4-C5-N6 -91°	5.12
5	C1-C2-N4-C5 50°; C2-N4-C5-N6 -99°	6.02

### CC(C)Nc1nsnc1C(=O)O

conformer	shape	relative energy (kcal/mol)
1	C1-C2-N4-C5 -164°; C2-N4-C5-N6 7°; N8-C9-C10-O11 -179°; C9-C10-O12-H21 0°; hydrogen bond N4-H···O11 2.11 Å; hydrogen bond O12-H···N8 2.15 Å	0.00
2	C1-C2-N4-C5 62°; C2-N4-C5-N6 3°; N8-C9-C10-O11 -180°; C9-C10-O12-H21 0°; hydrogen bond N4-H···O11 2.07 Å; hydrogen bond O12-H···N8 2.14 Å	1.69
3	C1-C2-N4-C5 -62°; C2-N4-C5-N6 -5°; N8-C9-C10-O11 179°; C9-C10-O12-H21 180°; hydrogen bond N4-H···O11 2.03 Å	3.03
4	C1-C2-N4-C5 -165°; C2-N4-C5-N6 11°; N8-C9-C10-O11 3°; C9-C10-O12-H21 180°	4.82
5	C1-C2-N4-C5 66°; C2-N4-C5-N6 -6°; N8-C9-C10-O11 -1°; C9-C10-O12-H21 -180°	6.83

### CC(C)OB(O)[C@@]12CCCS[C@@H]1[C@H](F)CC2

conformer	shape	relative energy (kcal/mol)
1	C1-C2-O4-B5 -84°; C2-O4-B5-O6 0°; O4-B5-O6-H24 -176°; O4-B5-C7-C8 84°; B5 on C7 axial; C16 on C7 equatorial; C13 on C12 axial	0.00
2	C1-C2-O4-B5 84°; C2-O4-B5-O6 -1°; O4-B5-O6-H24 0°; O4-B5-C7-C8 -163°; B5 on C7 axial; C16 on C7 equatorial; C13 on C12 axial	4.05
3	C1-C2-O4-B5 -62°; C2-O4-B5-O6 -6°; O4-B5-O6-H24 0°; O4-B5-C7-C8 -162°; B5 on C7 axial; C16 on C7 equatorial; C13 on C12 axial	6.62
4	C1-C2-O4-B5 -154°; C2-O4-B5-O6 1°; O4-B5-O6-H24 -1°; O4-B5-C7-C8 116°; B5 on C7 equatorial; C16 on C7 axial; C13 on C12 equatorial	7.30

### CC(C)OB(O)[C@@]12CCCS[C@H]1[C@H](F)CC2

conformer	shape	relative energy (kcal/mol)
1	C1-C2-O4-B5 62°; C2-O4-B5-O6 3°; O4-B5-O6-H24 -175°; O4-B5-C7-C8 81°; B5 on C7 axial; C16 on C7 equatorial; C13 on C12 equatorial	0.00
2	C1-C2-O4-B5 155°; C2-O4-B5-O6 2°; O4-B5-O6-H24 -4°; O4-B5-C7-C8 19°; B5 on C7 axial; C16 on C7 equatorial; C13 on C12 equatorial	3.21
3	C1-C2-O4-B5 -133°; C2-O4-B5-O6 2°; O4-B5-O6-H24 -175°; O4-B5-C7-C8 69°	3.38